Calculated conformers (isolated molecules, atoms numbered as in the SMILES, hydrogens last, ±0.004 eV)

CN([C@H](C=O)N[C@H]1CCCSC1)P(C)C

conformer: shape | ΔE (eV)
1: C1-N2-C3-C4 72°; N2-C3-C4-O5 -147°; N2-C3-N6-C7 -68°; C3-N6-C7-C8 180°; C1-N2-P13-C14 -61°; N6 on C7 equatorial | 0.000
2: C1-N2-C3-C4 -139°; N2-C3-C4-O5 -128°; N2-C3-N6-C7 -47°; C3-N6-C7-C8 162°; C1-N2-P13-C14 -43°; N6 on C7 equatorial | 0.117
3: C1-N2-C3-C4 -144°; N2-C3-C4-O5 127°; N2-C3-N6-C7 -146°; C3-N6-C7-C8 173°; C1-N2-P13-C14 68°; N6 on C7 equatorial | 0.203
4: C1-N2-C3-C4 60°; N2-C3-C4-O5 -138°; N2-C3-N6-C7 -80°; C3-N6-C7-C8 165°; C1-N2-P13-C14 -45° | 0.258
5: C1-N2-C3-C4 -161°; N2-C3-C4-O5 -141°; N2-C3-N6-C7 -152°; C3-N6-C7-C8 86°; C1-N2-P13-C14 64° | 0.278

CN([C@H](C=O)N[C@@H]1CCCSC1)P(C)C

1: C1-N2-C3-C4 -159°; N2-C3-C4-O5 -127°; N2-C3-N6-C7 -145°; C3-N6-C7-C8 -155°; C1-N2-P13-C14 -112°; N6 on C7 equatorial | 0.000
2: C1-N2-C3-C4 75°; N2-C3-C4-O5 -102°; N2-C3-N6-C7 -162°; C3-N6-C7-C8 77°; C1-N2-P13-C14 104°; N6 on C7 axial | 0.078
3: C1-N2-C3-C4 -164°; N2-C3-C4-O5 -128°; N2-C3-N6-C7 -156°; C3-N6-C7-C8 -152°; C1-N2-P13-C14 147°; N6 on C7 equatorial | 0.129
4: C1-N2-C3-C4 -161°; N2-C3-C4-O5 -142°; N2-C3-N6-C7 -134°; C3-N6-C7-C8 73°; C1-N2-P13-C14 -37° | 0.132
5: C1-N2-C3-C4 64°; N2-C3-C4-O5 -136°; N2-C3-N6-C7 -93°; C3-N6-C7-C8 64°; C1-N2-P13-C14 -42°; hydrogen bond N6-H···O5 2.17 Å | 0.136